## Vibrations, computed (isolated molecules, harmonic)

### OB(O)N1[C@@H](S)CC[C@@](Cl)(C(F)(F)F)C[C@@H]2C[C@@H](Cl)CC[C@@H]21, C12H19BCl2F3NO2S

Harmonic vibrations (cm^-1): 49, 54, 65, 78, 90, 95, 108, 120, 143, 154, 198, 203, 214, 229, 238, 248, 272, 287, 318, 331, 346, 357, 367, 374, 399, 424, 443, 461, 466, 492, 516, 535, 546, 561, 582, 617, 635, 660, 682, 688, 694, 729, 753, 783, 804, 827, 850, 865, 886, 892, 921, 944, 968, 990, 1016, 1026, 1030, 1048, 1054, 1085, 1091, 1106, 1114, 1126, 1160, 1182, 1189, 1192, 1201, 1221, 1224, 1247, 1255, 1271, 1290, 1303, 1314, 1318, 1344, 1351, 1358, 1363, 1378, 1385, 1392, 1396, 1403, 1409, 1414, 1429, 1435, 1462, 1477, 1486, 1491, 1495, 1502, 1514, 2698, 3017, 3022, 3039, 3045, 3057, 3062, 3073, 3080, 3082, 3090, 3098, 3102, 3106, 3121, 3133, 3224, 3724, 3874
Zero-point energy: 8.788 eV
Entropy at 298.15 K (vibrations below 60 cm^-1 counted as 60): 628.7 J/(mol K)
Rotational constants (GHz): 0.241, 0.200, 0.147

### OB(O)N1[C@@H](S)CC[C@](Cl)(C(F)(F)F)C[C@H]2C[C@@H](Cl)CC[C@@H]21, C12H19BCl2F3NO2S

Harmonic vibrations (cm^-1): 39, 51, 57, 72, 81, 97, 98, 135, 144, 163, 187, 198, 210, 235, 235, 248, 249, 278, 281, 302, 324, 347, 366, 381, 399, 416, 423, 440, 447, 458, 475, 504, 506, 514, 543, 548, 584, 610, 629, 665, 709, 757, 773, 804, 816, 825, 850, 880, 898, 916, 933, 954, 965, 989, 999, 1010, 1034, 1062, 1076, 1091, 1099, 1112, 1126, 1135, 1162, 1174, 1180, 1186, 1209, 1216, 1227, 1251, 1260, 1274, 1290, 1295, 1316, 1318, 1328, 1350, 1353, 1369, 1373, 1379, 1389, 1392, 1398, 1405, 1412, 1419, 1427, 1474, 1486, 1491, 1491, 1495, 1505, 1519, 2708, 2995, 3027, 3032, 3038, 3046, 3067, 3073, 3074, 3082, 3088, 3095, 3101, 3106, 3111, 3117, 3130, 3873, 3913
Zero-point energy: 8.755 eV
Entropy at 298.15 K (vibrations below 60 cm^-1 counted as 60): 638.6 J/(mol K)
Rotational constants (GHz): 0.234, 0.190, 0.136

### NN1CCO[C@@H](c2ccccc2)C1, C10H14N2O

Harmonic vibrations (cm^-1): 23, 76, 106, 181, 232, 256, 282, 304, 347, 404, 409, 419, 457, 510, 541, 601, 627, 652, 711, 768, 831, 851, 862, 905, 929, 932, 966, 990, 1006, 1018, 1021, 1049, 1065, 1095, 1104, 1131, 1157, 1162, 1173, 1196, 1212, 1234, 1250, 1278, 1306, 1315, 1333, 1354, 1358, 1379, 1389, 1413, 1422, 1482, 1487, 1498, 1504, 1535, 1634, 1657, 1665, 2928, 2948, 2994, 3012, 3080, 3109, 3119, 3168, 3182, 3192, 3204, 3210, 3379, 3553
Zero-point energy: 6.331 eV
Entropy at 298.15 K (vibrations below 60 cm^-1 counted as 60): 432.0 J/(mol K)
Rotational constants (GHz): 1.875, 0.441, 0.405

### CC(C)(C)[C@@H]1CNCC[C@@H]1NC(=O)n1cnnc1, C12H21N5O

Harmonic vibrations (cm^-1): 13, 32, 47, 51, 82, 123, 154, 162, 211, 230, 238, 247, 278, 284, 302, 324, 328, 356, 373, 390, 420, 435, 460, 489, 515, 533, 595, 625, 650, 678, 764, 768, 800, 810, 812, 861, 877, 887, 921, 941, 948, 952, 957, 963, 969, 991, 1015, 1027, 1047, 1059, 1068, 1081, 1120, 1158, 1166, 1175, 1203, 1226, 1231, 1248, 1264, 1266, 1285, 1320, 1339, 1344, 1345, 1361, 1372, 1378, 1392, 1398, 1403, 1406, 1421, 1433, 1479, 1488, 1490, 1496, 1496, 1502, 1504, 1510, 1515, 1518, 1528, 1540, 1560, 1791, 2993, 3015, 3021, 3025, 3029, 3033, 3038, 3086, 3096, 3098, 3099, 3103, 3106, 3108, 3113, 3118, 3123, 3265, 3295, 3509, 3661
Zero-point energy: 9.221 eV
Entropy at 298.15 K (vibrations below 60 cm^-1 counted as 60): 557.0 J/(mol K)
Rotational constants (GHz): 0.643, 0.268, 0.238

### CC(C)(C)[C@@H]1CNCC[C@H]1NC(=O)n1cnnc1, C12H21N5O

Harmonic vibrations (cm^-1): 19, 35, 45, 63, 84, 106, 149, 176, 183, 219, 248, 269, 276, 298, 312, 336, 347, 368, 392, 399, 443, 450, 466, 475, 495, 513, 561, 603, 632, 678, 765, 766, 810, 816, 817, 873, 876, 909, 945, 947, 949, 950, 956, 964, 990, 998, 1024, 1044, 1050, 1068, 1094, 1119, 1134, 1155, 1182, 1191, 1198, 1220, 1230, 1251, 1254, 1276, 1279, 1300, 1324, 1342, 1344, 1352, 1364, 1383, 1391, 1398, 1405, 1413, 1430, 1432, 1482, 1488, 1490, 1495, 1499, 1507, 1509, 1513, 1515, 1522, 1534, 1539, 1560, 1790, 2929, 2942, 2997, 3027, 3028, 3032, 3035, 3082, 3092, 3095, 3097, 3102, 3105, 3110, 3115, 3127, 3138, 3266, 3294, 3540, 3635
Zero-point energy: 9.227 eV
Entropy at 298.15 K (vibrations below 60 cm^-1 counted as 60): 556.4 J/(mol K)
Rotational constants (GHz): 0.715, 0.251, 0.211

### COCCO[SiH2]Cc1ccccc1, C10H16O2Si

Harmonic vibrations (cm^-1): 18, 27, 37, 70, 81, 93, 137, 172, 225, 230, 282, 306, 340, 380, 410, 489, 527, 550, 560, 629, 701, 709, 735, 752, 780, 814, 849, 861, 872, 906, 924, 947, 983, 996, 1001, 1018, 1050, 1054, 1077, 1125, 1134, 1165, 1172, 1175, 1190, 1196, 1199, 1234, 1238, 1269, 1322, 1329, 1360, 1401, 1433, 1462, 1480, 1486, 1499, 1506, 1508, 1519, 1530, 1629, 1651, 2229, 2254, 2989, 3001, 3023, 3040, 3048, 3062, 3092, 3110, 3136, 3166, 3170, 3185, 3192, 3207
Zero-point energy: 6.553 eV
Entropy at 298.15 K (vibrations below 60 cm^-1 counted as 60): 503.5 J/(mol K)
Rotational constants (GHz): 1.396, 0.360, 0.304